Calculated geometry (gas phase, Å, at the energy minimum):

**O=C(NNc1cc(/C=N\O)sn1)N[C@@H]1CCCSC1, C10H15N5O2S2**

Rotational constants (GHz): 0.856, 0.117, 0.111

34
O=C(NNc1cc(/C=N\O)sn1)N[C@@H]1CCCSC1 C10H15N5O2S2
H 4.459 0.997 -0.871
O 0.351 1.303 0.131
H 4.105 -1.407 -5.966
H -1.139 -1.147 1.442
C 3.831 -0.252 -2.539
C -4.117 -0.184 2.800
H -5.029 0.286 2.427
S -3.739 -1.609 1.749
S 2.590 -1.424 -2.714
C 2.745 -0.376 -0.528
C -2.976 0.821 2.851
C 3.791 0.242 -1.257
N 1.225 -0.474 1.281
O 3.930 -1.195 -5.046
H -2.092 0.342 3.277
N 2.505 -0.136 0.830
C -2.645 1.399 1.478
H -2.055 0.834 -0.501
H -3.078 -1.417 -0.509
H -4.271 -0.175 -0.098
H 1.113 -1.476 1.291
N 4.886 -0.222 -4.761
H -1.828 2.116 1.555
H 5.498 0.938 -3.270
H -3.252 1.635 3.524
C -2.253 0.336 0.448
C 4.778 0.180 -3.549
H -4.330 -0.593 3.787
C -3.366 -0.682 0.241
H 2.710 0.815 1.095
N -1.038 -0.369 0.809
C 0.171 0.231 0.674
H -3.514 1.940 1.092
N 2.036 -1.275 -1.172

**O=C(NNc1ccco1)Oc1ncncn1, C8H7N5O3**

Rotational constants (GHz): 0.872, 0.394, 0.325

23
O=C(NNc1ccco1)Oc1ncncn1 C8H7N5O3
C 0.598 -1.762 -0.835
C -0.130 2.710 2.619
H -2.356 -0.984 -2.221
C 0.553 -0.892 -1.872
H 2.425 -2.780 0.011
O -2.934 -0.018 0.008
C 1.989 -2.110 -0.708
H -0.224 -2.089 -0.225
C 2.652 -1.426 -1.664
N -1.709 -0.293 -1.887
H 3.682 -1.352 -1.955
C -1.961 0.212 -0.647
O 1.772 -0.668 -2.400
H 0.115 3.711 2.948
H -0.375 -0.291 3.747
N -0.486 -0.232 -2.534
O -0.986 1.128 -0.315
N -0.712 0.255 1.793
C -0.727 1.316 1.002
H -0.247 0.716 -2.786
N -0.443 2.565 1.333
C -0.397 0.539 3.053
N -0.097 1.744 3.534

**O=C(NO)[C@@]12CCCC[C@@]13CCC[C@@]3(B(O)O)CO[C@@H]2B(O)O, C13H23B2NO7**

Rotational constants (GHz): 0.373, 0.256, 0.216

46
O=C(NO)[C@@]12CCCC[C@@]13CCC[C@@]3(B(O)O)CO[C@@H]2B(O)O C13H23B2NO7
O 0.464 2.727 3.022
C -1.725 -0.224 -0.265
H 0.236 -0.423 2.370
C 0.836 0.137 0.358
H 0.951 -1.358 -2.130
H -1.653 2.309 0.287
H 2.102 1.876 0.212
H 3.877 -1.910 0.697
B 1.086 1.604 2.600
H -0.746 -1.109 -2.512
C 0.461 0.671 -2.568
O -1.042 1.026 1.692
C -1.959 0.045 1.218
H 1.809 2.317 -2.215
C -0.232 -0.683 -0.468
O 3.714 -1.856 1.659
O 2.390 1.396 2.942
H -2.958 0.444 1.395
H -1.512 -3.237 -1.396
N 2.512 -1.142 1.686
C 1.607 1.323 -1.813
C 2.082 -0.751 0.451
H 0.727 0.536 -3.618
C 0.106 -0.688 -1.974
H -0.223 -2.189 1.110
B -2.224 1.063 -1.062
C -2.546 -1.475 -0.656
H 0.430 2.162 -0.238
H 2.747 2.102 3.485
H -2.045 -3.409 0.261
H -3.449 -1.531 -0.043
H 2.512 0.729 -1.929
C 1.255 1.453 -0.338
H -0.465 2.701 2.770
H -0.400 1.342 -2.562
H 0.559 -2.717 -0.363
H -2.880 -1.403 -1.687
O -2.110 2.328 -0.561
C -1.631 -2.701 -0.455
C 0.289 0.495 1.770
H -3.157 1.754 -2.606
H 2.554 -0.445 2.418
O -2.879 0.907 -2.248
O 2.667 -1.187 -0.536
C -0.286 -2.148 0.021
H -1.848 -0.864 1.820

**O=C(NO)c1csc(NCSc2cn[nH]n2)c1, C8H9N5O2S2**

Rotational constants (GHz): 0.577, 0.322, 0.246

26
O=C(NO)c1csc(NCSc2cn[nH]n2)c1 C8H9N5O2S2
N 1.539 -0.666 -1.704
H -0.807 -1.966 2.789
H -0.647 3.294 -2.956
S -2.603 -0.818 1.078
S 1.981 -2.346 1.816
C 1.619 -1.826 0.190
H -0.127 -1.685 -2.301
H 0.492 1.025 0.813
C -2.635 0.351 -0.174
O 0.276 3.043 -2.760
C -1.446 1.015 -0.257
N 0.570 -1.565 -1.587
H 1.289 -1.271 3.778
C -0.976 -0.415 1.506
C 2.232 -0.826 -0.579
H 0.702 1.405 -1.709
N 0.563 -2.291 -0.490
N -0.386 -1.074 2.579
H -3.509 0.495 -0.786
O -2.093 2.667 -1.862
N 0.100 2.218 -1.646
C -1.210 2.022 -1.311
C -0.490 0.590 0.716
H 1.425 -0.083 2.483
H 3.102 -0.232 -0.366
C 1.037 -1.064 2.740